## Calculated enthalpies of isomers of C11H14N2O (isolated molecules, 298.15 K, ±0.6 kcal/mol)

isomer	relative enthalpy (kcal/mol)
CC(=O)NC(=N)Cc1ccc(C)cc1	0.0
CC(=O)NC(=N)CCc1ccccc1	1.3
C=C(N)CO/C=C\c1ccc(N)cc1	40.4
CN(C)CC(=C=O)c1ccc(N)cc1	42.0
CN(C)C(=C=O)Cc1ccc(N)cc1	48.3
C=C[C@H](OC/C=C\N)c1ccncc1	53.8
C=C(CO/C=C\CN)c1ccncc1	56.0
C[N+](C)([O-])CCc1ccc(C#N)cc1	74.2